Distorted molecules, computed positions (bohr) and forces (hartree/bohr, ±0.00018). Atoms in the order of the SMILES, hydrogens last

## C1=C(c2cccs2)[C@H](c2cccs2)CC1

Energy above the relaxed shape: 0.0325 hartree

27
positions, forces
C 1.808 -2.279 -3.312 -0.0002 0.0001 -0.0009
C 1.619 -1.409 -0.938 0.0015 -0.0083 -0.0019
C 1.514 -2.866 1.384 0.0000 -0.0147 0.0156
C 1.044 -1.983 3.778 -0.0019 0.0011 0.0121
C 1.055 -3.920 5.635 -0.0062 0.0225 0.0200
C 1.535 -6.244 4.627 -0.0203 -0.0031 0.1440
S 1.923 -6.112 1.809 0.0278 0.0002 -0.1949
C 1.362 1.448 -0.909 0.0001 -0.0002 0.0008
C -1.286 2.282 -0.322 -0.0001 0.0002 0.0002
C -2.032 4.334 1.063 0.0001 0.0001 0.0000
C -4.702 4.647 1.134 0.0004 0.0002 0.0002
C -5.935 2.821 -0.205 -0.0005 -0.0003 -0.0002
S -3.867 0.713 -1.534 -0.0002 0.0000 -0.0001
C 2.233 2.174 -3.605 0.0002 -0.0003 -0.0003
C 1.777 -0.189 -5.232 0.0000 -0.0002 -0.0001
H 1.886 -4.260 -3.813 0.0001 0.0001 0.0003
H 0.665 -0.018 4.176 -0.0002 -0.0001 0.0014
H 0.721 -3.605 7.622 -0.0002 0.0013 -0.0004
H 1.660 -8.032 5.591 -0.0006 0.0015 0.0036
H 2.593 2.301 0.510 0.0000 0.0001 0.0001
H -0.705 5.576 1.993 -0.0001 -0.0001 0.0000
H -5.655 6.144 2.137 -0.0001 0.0000 0.0000
H -7.940 2.584 -0.459 0.0003 0.0000 0.0000
H 4.253 2.577 -3.554 -0.0003 0.0000 0.0000
H 1.258 3.846 -4.301 0.0000 -0.0002 0.0003
H 3.217 -0.421 -6.687 0.0000 0.0001 0.0001
H -0.049 -0.121 -6.198 0.0002 0.0001 0.0001

## COC[SiH2]OCC#N

Energy above the relaxed shape: 0.0140 hartree

17
positions, forces
C 2.461 -0.696 3.566 0.0013 0.0139 -0.0247
O 0.268 -0.970 1.915 0.0246 -0.0050 0.0210
C -1.165 1.270 1.851 -0.0041 0.0078 -0.0080
Si -3.491 0.666 -0.792 0.0036 -0.0115 -0.0093
O -1.936 0.404 -3.587 -0.0420 0.0210 0.0312
C 0.047 -1.182 -3.868 0.0439 0.0006 -0.0054
C 2.501 0.146 -3.233 -0.1168 -0.0659 -0.0320
N 4.314 1.005 -2.624 0.1051 0.0531 0.0331
H 3.472 -2.493 3.547 -0.0041 0.0030 0.0016
H 3.712 0.805 2.723 -0.0100 -0.0141 0.0089
H 1.947 -0.119 5.494 -0.0035 -0.0044 -0.0056
H 0.032 2.929 1.321 -0.0059 -0.0081 0.0061
H -2.043 1.607 3.714 0.0006 0.0037 -0.0064
H -4.882 -1.793 -0.286 0.0076 0.0121 -0.0026
H -5.259 2.768 -1.116 -0.0011 0.0013 -0.0016
H -0.021 -2.923 -2.801 -0.0016 -0.0030 0.0090
H 0.170 -1.704 -5.814 0.0021 -0.0044 -0.0154

## CC#C[C@H]1CC[C@@H](CO)C1=O

Energy above the relaxed shape: 0.0094 hartree

23
positions, forces
C -3.533 5.102 -3.735 -0.0003 0.0006 0.0002
C -1.448 3.467 -2.974 0.0005 -0.0005 0.0003
C 0.285 2.106 -2.384 -0.0018 -0.0005 -0.0028
C 2.307 0.401 -1.587 0.0037 0.0137 0.0052
C 3.466 1.343 0.979 -0.0097 -0.1203 -0.0090
C 1.588 0.094 2.906 0.0045 0.0146 -0.0020
C 0.933 -2.513 1.856 0.0045 0.0033 -0.0029
C -1.621 -3.585 2.632 -0.0007 0.0006 0.0001
O -1.989 -6.065 1.728 0.0004 0.0005 0.0006
C 1.105 -2.179 -0.994 0.0029 0.0024 0.0048
O 0.364 -3.675 -2.550 0.0006 0.0013 -0.0004
H -2.917 6.453 -5.157 0.0001 0.0000 0.0000
H -5.069 3.990 -4.531 -0.0001 -0.0001 0.0000
H -4.265 6.152 -2.125 0.0000 0.0000 -0.0001
H 3.694 0.193 -3.094 0.0001 0.0000 -0.0001
H 3.689 3.213 1.122 0.0073 0.0701 0.0051
H 5.290 0.281 1.187 -0.0105 0.0158 -0.0005
H -0.109 1.267 2.968 -0.0014 -0.0011 0.0015
H 2.376 0.011 4.802 -0.0004 -0.0001 0.0004
H 2.395 -3.883 2.377 0.0001 0.0000 -0.0001
H -1.746 -3.673 4.684 0.0000 -0.0001 0.0003
H -3.115 -2.314 1.963 0.0001 0.0000 0.0000
H -1.655 -6.022 -0.062 0.0001 0.0000 -0.0004

## CC(C)C[C@H](Br)C1CCC1

Energy above the relaxed shape: 0.1603 hartree

27
positions, forces
C -4.133 2.084 -4.914 0.1269 0.1544 0.0880
C -1.286 2.242 -3.461 -0.0179 -0.1187 -0.0530
C -0.700 4.743 -2.538 0.0377 -0.0535 0.1045
C -1.070 -0.279 -1.623 -0.0020 0.1486 0.0516
C 1.514 -0.503 -0.419 -0.0319 -0.0198 0.0013
Br 3.862 -1.498 -2.951 0.0177 -0.0054 -0.0115
C 1.332 -2.501 1.637 0.0168 -0.0108 -0.0114
C 3.662 -2.954 3.302 -0.0738 -0.1342 -0.0124
C 1.753 -3.128 5.641 0.0046 -0.1195 -0.0828
C 0.088 -1.707 4.021 -0.1162 -0.0355 -0.0021
H -5.307 2.563 -3.487 -0.0494 0.0108 0.0386
H -3.788 3.640 -6.116 -0.0142 0.0141 -0.0229
H -4.353 0.561 -5.712 -0.0264 -0.1602 -0.0826
H 0.118 1.560 -4.877 -0.0096 0.0165 -0.0031
H -1.841 4.882 -0.834 -0.0138 0.0227 -0.0023
H -0.916 5.999 -3.924 -0.0074 0.0600 -0.0447
H 1.233 4.724 -1.571 -0.0170 0.0077 -0.0257
H -2.388 0.388 -0.025 0.0118 -0.0237 -0.0166
H -1.683 -1.787 -2.568 -0.0237 -0.0622 -0.0344
H 2.103 1.355 0.246 0.0035 -0.0060 0.0061
H 0.382 -4.360 1.059 0.0218 0.0265 -0.0033
H 4.829 -4.550 2.761 0.0024 -0.0031 0.0043
H 4.693 -1.540 3.672 0.0785 0.1170 0.0150
H 1.119 -5.276 6.009 0.0089 0.0474 -0.0148
H 2.524 -2.650 7.216 0.0393 0.0465 0.1026
H 0.059 0.197 4.184 0.0044 0.0640 0.0131
H -2.005 -2.359 4.164 0.0291 0.0164 -0.0018

## NC(=O)CC(=O)Cc1ccco1

Energy above the relaxed shape: 0.1879 hartree

21
positions, forces
N 5.818 0.030 3.431 0.2288 -0.0368 -0.0813
C 5.190 -0.907 1.290 0.0266 -0.1075 -0.1535
O 6.625 -2.512 -0.505 -0.0649 0.0975 0.1119
C 2.576 -0.436 0.440 -0.0548 -0.0205 -0.0651
C 0.535 -0.608 2.347 -0.0026 0.0359 0.1223
O 0.801 0.006 4.744 0.0064 -0.0261 -0.0959
C -2.074 -1.384 1.669 -0.0558 0.1616 0.0140
C -3.124 0.050 -0.732 0.0285 -0.0533 0.1008
C -3.910 -0.814 -2.930 0.0101 -0.0499 -0.0395
C -4.257 1.312 -4.466 0.0260 0.0187 0.1014
C -3.730 3.269 -2.909 -0.0202 0.0492 -0.0057
O -3.196 2.560 -0.410 0.0012 0.0040 -0.0607
H 4.833 -0.001 4.780 -0.1095 0.0071 0.1282
H 7.833 -0.830 3.787 -0.0697 0.0375 -0.0047
H 1.752 -1.852 -1.240 0.0367 0.0334 0.0415
H 2.314 1.469 -0.499 0.0075 -0.0160 0.0114
H -3.493 -0.748 3.346 0.0400 -0.0166 -0.0357
H -2.263 -3.162 1.459 -0.0100 -0.1309 -0.0188
H -3.790 -2.756 -3.705 -0.0040 0.0151 0.0168
H -4.710 1.350 -6.240 -0.0260 0.0068 -0.0982
H -3.992 5.276 -3.327 0.0057 -0.0093 0.0106

## CC=C=CS(C)(=O)=O

Energy above the relaxed shape: 0.0065 hartree

16
positions, forces
C -1.654 -5.012 2.485 0.0205 -0.0071 0.0212
C -0.409 -3.810 0.246 -0.0004 -0.0092 0.0092
C -0.913 -1.522 -0.488 0.0011 0.0244 -0.0143
C -1.327 0.830 -1.248 0.0059 -0.0186 0.0095
S 0.355 3.360 0.198 0.0333 -0.0582 0.0226
C 2.463 4.291 -2.197 -0.0082 0.0160 0.0042
O -1.395 5.289 0.659 -0.0273 0.0363 0.0034
O 1.804 2.317 2.303 -0.0134 0.0132 -0.0287
H -2.940 -3.713 3.350 -0.0086 0.0064 0.0048
H -2.674 -6.709 1.960 -0.0002 -0.0034 -0.0014
H -0.214 -5.541 3.999 -0.0164 0.0058 -0.0223
H 0.981 -4.962 -0.710 0.0021 0.0042 -0.0052
H -2.744 1.319 -2.641 0.0002 0.0018 0.0012
H 3.489 5.878 -1.377 -0.0011 0.0018 -0.0034
H 1.356 4.872 -3.853 0.0065 -0.0026 0.0049
H 3.756 2.784 -2.542 0.0060 -0.0109 -0.0057